**Acidities, computed (isolated molecules, 298.15 K, from a machine-learned potential, ±0.03 eV)**

CC(C)(C)CC(=O)c1cccc(O)c1

ion formed: atom | deprotonation enthalpy (eV)
CC(C)(C)CC(=O)c1cccc([O-])c1: O | 14.824
CC(C)(C)[CH-]C(=O)c1cccc(O)c1: C | 15.422

CC(C)(C)CC(=O)c1cccc(S(C)(=O)=O)c1

CC(C)(C)[CH-]C(=O)c1cccc(S(C)(=O)=O)c1: C | 15.110
[CH2-]S(=O)(=O)c1cccc(C(=O)CC(C)(C)C)c1: C | 15.517

CC(C)(C)CC(=O)c1cccc(S)c1

CC(C)(C)CC(=O)c1cccc([S-])c1: S | 14.442
CC(C)(C)[CH-]C(=O)c1cccc(S)c1: C | 15.354

CC(C)(C)CC(=O)c1cccc([N+](=O)[O-])c1

CC(C)(C)[CH-]C(=O)c1cccc([N+](=O)[O-])c1: C | 15.068

CC(C)(C)c1cccc(C(=O)CBr)c1

CC(C)(C)c1cccc(C(=O)[CH-]Br)c1: C | 15.227

CC(C)(C)c1cccc(C(=O)CC#N)c1

CC(C)(C)c1cccc(C(=O)[CH-]C#N)c1: C | 14.531

CC(C)(C)c1cccc(C(=O)CC(=O)O)c1

CC(C)(C)c1cccc(C(=O)[CH-]C(=O)O)c1: C | 14.198
CC(C)(C)c1cccc(C(=O)CC(=O)[O-])c1: O | 14.495

CC(C)(C)c1cccc(C(=O)CC(N)=O)c1

CC(C)(C)c1cccc(C(=O)[CH-]C(N)=O)c1: C | 14.630
CC(C)(C)c1cccc(C(=O)CC([NH-])=O)c1: N | 15.333

CC(C)(C)c1cccc(C(=O)CC2CC2)c1

CC(C)(C)c1cccc(C(=O)[CH-]C2CC2)c1: C | 15.540

CC(C)(C)c1cccc(C(=O)CCN)c1

CC(C)(C)c1cccc(C(=O)[CH-]CN)c1: C | 15.461
CC(C)(C)c1cccc(C(=O)CC[NH-])c1: N | 16.573

CC(C)(C)c1cccc(C(=O)CCO)c1

CC(C)(C)c1cccc(C(=O)[CH-]CO)c1: C | 15.295
CC(C)(C)c1cccc(C(=O)CC[O-])c1: O | 15.696

CC(C)(C)c1cccc(C(=O)CCl)c1

CC(C)(C)c1cccc(C(=O)[CH-]Cl)c1: C | 15.233